Proton affinities, calculated (gas phase, 298.15 K, from a machine-learned potential, ±0.4 kcal/mol)

CS(=O)CC(=N)O

{"ion_formed": "CS(=O)CC(=[NH2+])O", "atom": "N", "proton_affinity_kcal_per_mol": 223.2}
{"ion_formed": "CS(=[OH+])CC(=N)O", "atom": "O", "proton_affinity_kcal_per_mol": 212.8}

C[Si](C)(C)CC(=N)O

{"ion_formed": "C[Si](C)(C)CC(=[NH2+])O", "atom": "N", "proton_affinity_kcal_per_mol": 228.7}

N#CCC(=N)O

{"ion_formed": "N#CCC(=[NH2+])O", "atom": "N", "proton_affinity_kcal_per_mol": 206.2}
{"ion_formed": "N=C(O)CC#[NH+]", "atom": "N", "proton_affinity_kcal_per_mol": 183.4}
{"ion_formed": "N#CCC(=N)[OH2+]", "atom": "O", "proton_affinity_kcal_per_mol": 163.2}

N=C(O)CC(=O)O

{"ion_formed": "[NH2+]=C(O)CC(=O)O", "atom": "N", "proton_affinity_kcal_per_mol": 223.5}

N=C(O)CC(F)F

{"ion_formed": "[NH2+]=C(O)CC(F)F", "atom": "N", "proton_affinity_kcal_per_mol": 214.5}
{"ion_formed": "N=C([OH2+])CC(F)F", "atom": "O", "proton_affinity_kcal_per_mol": 174.8}

N=C(O)CC(N)=O

{"ion_formed": "NC(=O)CC(=[NH2+])O", "atom": "N", "proton_affinity_kcal_per_mol": 231.3}

N=C(O)CC1CC1

{"ion_formed": "[NH2+]=C(O)CC1CC1", "atom": "N", "proton_affinity_kcal_per_mol": 224.7}
{"ion_formed": "N=C([OH2+])CC1CC1", "atom": "O", "proton_affinity_kcal_per_mol": 181.3}

N=C(O)CC1CCC1

{"ion_formed": "[NH2+]=C(O)CC1CCC1", "atom": "N", "proton_affinity_kcal_per_mol": 224.7}
{"ion_formed": "N=C([OH2+])CC1CCC1", "atom": "O", "proton_affinity_kcal_per_mol": 181.2}

N=C(O)CC=O

{"ion_formed": "[NH2+]=C(O)CC=O", "atom": "N", "proton_affinity_kcal_per_mol": 222.0}
{"ion_formed": "N=C(O)CC=[OH+]", "atom": "O", "proton_affinity_kcal_per_mol": 189.3}

N=C(O)CCC(=O)O

{"ion_formed": "[NH2+]=C(O)CCC(=O)O", "atom": "N", "proton_affinity_kcal_per_mol": 231.0}

N=C(O)CCCl

{"ion_formed": "[NH2+]=C(O)CCCl", "atom": "N", "proton_affinity_kcal_per_mol": 220.7}
{"ion_formed": "N=C([OH2+])CCCl", "atom": "O", "proton_affinity_kcal_per_mol": 180.3}

N=C(O)CCF

{"ion_formed": "[NH2+]=C(O)CCF", "atom": "N", "proton_affinity_kcal_per_mol": 220.7}
{"ion_formed": "N=C([OH2+])CCF", "atom": "O", "proton_affinity_kcal_per_mol": 180.1}